Heats of reaction, computed (isolated molecules, 298.15 K, ±0.5 kcal/mol):

| reaction | type | ΔH (kcal/mol) |
| --- | --- | --- |
| C=CC(C)(O)C#N + Cl -> CC(Cl)C(C)(O)C#N | addition of hydrogen chloride to the C=C bond | -17.9 |
| C=CC(C)(O)C#N -> C=CC(=C)C#N + O | loss of water | 5.9 |
| C=CC(C)(O)C#N + O -> C=CC(C)(O)C(N)=O | addition of water to the C≡N bond | -21.9 |
| C=CC(C)(O)C#N + C -> C=CC + CC(O)C#N | exchange of groups with methane | 5.6 |
| C=CC(C)(O)C#N + BrBr -> CC(O)(C#N)C(Br)CBr | addition of bromine to the C=C bond | -26.5 |
| C=CC(C)(O)C#N + ClCl -> C=CC(O)(C#N)CCl + Cl | chlorination of a saturated carbon | -25.0 |
| C=CC(C)(O)C#N + C=CC=C -> CC(O)(C#N)C1CC=CCC1 | Diels-Alder reaction with 1,3-butadiene | -40.7 |
| C=CC(C)(O)C#N + O -> CC(O)(C#N)CCO | addition of water to the C=C bond | -12.7 |
| OCCC1=NNCC1 + ClCl -> OCC(Cl)C1=NNCC1 + Cl | chlorination of a saturated carbon | -29.8 |
| OCCC1=NNCC1 + [H][H] -> OCCC1CCNN1 | hydrogenation of the C=N bond | -11.1 |
| OCCC1=NNCC1 + C -> CC1=NNCC1 + CCO | exchange of groups with methane | 4.9 |
| OCCC1=NNCC1 + ClCl -> OC(Cl)CC1=NNCC1 + Cl | chlorination of a saturated carbon | -34.4 |
| OCCC1=NNCC1 -> O=CCC1=NNCC1 + [H][H] | loss of hydrogen from the alcohol | 19.6 |
| OCCC1=NNCC1 + C -> CCC1=NNCC1 + CO | exchange of groups with methane | 8.2 |
| OCCC1=NNCC1 -> C=CC1=NNCC1 + O | loss of water | 7.4 |